**Conformers of COC(=O)/C=C\C(=O)COC(F)(F)F, computed (gas phase, atoms numbered as in the SMILES, hydrogens last, ±0.1 kcal/mol)**

conformer: shape | energy above the lowest (kcal/mol)
1: C1-O2-C3-O4 -1°; O2-C3-C5-C6 -172°; C5-C6-C7-O8 -119°; C6-C7-C9-O10 4°; C7-C9-O10-C11 92° | 0.00
2: C1-O2-C3-O4 1°; O2-C3-C5-C6 168°; C5-C6-C7-O8 122°; C6-C7-C9-O10 -7°; C7-C9-O10-C11 172° | 0.23
3: C1-O2-C3-O4 2°; O2-C3-C5-C6 17°; C5-C6-C7-O8 -122°; C6-C7-C9-O10 1°; C7-C9-O10-C11 -170° | 1.77